Bond lengths and angles, calculated (gas phase, atoms numbered as in the SMILES, hydrogens last)

O=C(O)Cc1ccc(OC(F)(F)F)cc1

bond     length (Å)
O1=C2    1.202
C2-O3    1.348
C2-C4    1.507
C4-C5    1.510
C5:C6    1.393
C6:C7    1.387
C7:C8    1.387
C8-O9    1.392
O9-C10   1.345
C10-F11  1.333
C10-F12  1.319
C10-F13  1.334
C8:C14   1.388
C14:C15  1.391
C15:C5   1.392

angle       value (degrees)
O1-C2-O3    122.9
O1-C2-C4    125.2
O3-C2-C4    111.8
C2-C4-C5    109.7
C4-C5-C6    121.0
C4-C5-C15   120.3
C6-C5-C15   118.7
C5-C6-C7    120.7
C6-C7-C8    119.4
C7-C8-O9    113.9
C7-C8-C14   121.2
O9-C8-C14   124.9
C8-O9-C10   120.5
O9-C10-F11  112.7

O=C(O)c1ccc(C2CC2)cc1

bond     length (Å)
O1=C2    1.206
C2-O3    1.351
C2-C4    1.479
C4:C5    1.393
C5:C6    1.388
C6:C7    1.396
C7-C8    1.480
C8-C9    1.509
C9-C10   1.495
C7:C11   1.399
C11:C12  1.385
C12:C4   1.395
C10-C8   1.509

angle      value (degrees)
O1-C2-O3   122.0
O1-C2-C4   125.0
O3-C2-C4   113.0
C2-C4-C5   122.1
C2-C4-C12  118.2
C5-C4-C12  119.6
C4-C5-C6   119.8
C5-C6-C7   121.1
C6-C7-C8   119.5
C6-C7-C11  118.4
C8-C7-C11  122.0
C7-C8-C9   120.5
C7-C8-C10  120.5
C9-C8-C10  59.4

O=C(O)c1ccc(C2CCC2)cc1

bond     length (Å)
O1=C2    1.206
C2-O3    1.351
C2-C4    1.480
C4:C5    1.393
C5:C6    1.389
C6:C7    1.395
C7-C8    1.496
C8-C9    1.550
C9-C10   1.543
C10-C11  1.543
C7:C12   1.399
C12:C13  1.385
C13:C4   1.395
C11-C8   1.550

angle      value (degrees)
O1-C2-O3   122.1
O1-C2-C4   124.9
O3-C2-C4   113.1
C2-C4-C5   122.1
C2-C4-C13  118.1
C5-C4-C13  119.8
C4-C5-C6   119.7
C5-C6-C7   121.2
C6-C7-C8   120.7
C6-C7-C12  118.4
C8-C7-C12  120.9
C7-C8-C9   120.0
C7-C8-C11  119.9
C9-C8-C11  87.4

O=C(O)c1ccc(O)cc1

bond    length (Å)
O1=C2   1.206
C2-O3   1.351
C2-C4   1.477
C4:C5   1.393
C5:C6   1.385
C6:C7   1.393
C7-O8   1.358
C7:C9   1.392
C9:C10  1.385
C10:C4  1.396

angle      value (degrees)
O1-C2-O3   122.0
O1-C2-C4   125.0
O3-C2-C4   113.0
C2-C4-C5   118.1
C2-C4-C10  122.2
C5-C4-C10  119.6
C4-C5-C6   120.3
C5-C6-C7   119.6
C6-C7-O8   122.3
C6-C7-C9   120.5
O8-C7-C9   117.2
C7-C9-C10  119.6
C9-C10-C4  120.4

O=C(O)c1ccc([N+](=O)[O-])cc1

bond     length (Å)
O1=C2    1.203
C2-O3    1.346
C2-C4    1.487
C4:C5    1.394
C5:C6    1.386
C6:C7    1.387
C7-N8    1.472
N8=O9    1.221
N8-O10   1.221
C7:C11   1.386
C11:C12  1.388
C12:C4   1.394

angle      value (degrees)
O1-C2-O3   122.9
O1-C2-C4   124.4
O3-C2-C4   112.8
C2-C4-C5   117.7
C2-C4-C12  121.7
C5-C4-C12  120.6
C4-C5-C6   120.1
C5-C6-C7   118.3
C6-C7-N8   118.6
C6-C7-C11  122.8
N8-C7-C11  118.6
C7-N8-O9   117.5
C7-N8-O10  117.5
O9-N8-O10  125.0

O=C(OO)c1ccc(-c2ccccc2)cc1

bond     length (Å)
O1=C2    1.210
C2-O3    1.349
O3-O4    1.435
C2-C5    1.476
C5:C6    1.395
C6:C7    1.386
C7:C8    1.398
C8-C9    1.478
C9:C10   1.397
C10:C11  1.389
C11:C12  1.390
C12:C13  1.390
C13:C14  1.389
C8:C15   1.399
C15:C16  1.386
C16:C5   1.393
C14:C9   1.397

angle      value (degrees)
O1-C2-O3   121.7
O1-C2-C5   126.2
O3-C2-C5   112.1
C2-O3-O4   110.2
C2-C5-C6   122.3
C2-C5-C16  117.7
C6-C5-C16  120.0
C5-C6-C7   119.7
C6-C7-C8   121.0
C7-C8-C9   120.7
C7-C8-C15  118.6
C9-C8-C15  120.7
C8-C9-C10  120.7
C8-C9-C14  120.6